Electron affinities of radicals, computed (gas phase, 298.15 K, from a machine-learned potential, ±0.02 eV)

radical: anion, electron affinity (eV)
[CH2]C(=O)NC1CCC([N+](=O)[O-])C1: [CH2-]C(=O)NC1CCC([N+](=O)[O-])C1, 1.925
CC(=O)[N]C1CCC([N+](=O)[O-])C1: CC(=O)[N-]C1CCC([N+](=O)[O-])C1, 3.159
[CH2]C(=O)CC(=O)CN(C)C: [CH2-]C(=O)CC(=O)CN(C)C, 2.199
CC(=O)[CH]C(=O)CN(C)C: CC(=O)[CH-]C(=O)CN(C)C, 2.848
CC(=O)CC(=O)[CH]N(C)C: CC(=O)CC(=O)[CH-]N(C)C, 1.527
CCC1CC([N]C(C)=O)CCC1O: CCC1CC([N-]C(C)=O)CCC1O, 2.774
[CH2]C(=O)NC1CCC(O)C(CC)C1: [CH2-]C(=O)NC1CCC(O)C(CC)C1, 1.623
CCC1CC(NC(C)=O)CCC1[O]: CCC1CC(NC(C)=O)CCC1[O-], 2.280
O=Cc1ccc2c(c1S(=O)(=O)C1=NC=N[N]1)CCCC2: O=Cc1ccc2c(c1S(=O)(=O)c1ncn[n-]1)CCCC2, 4.645
[CH2]C(=O)c1ccnc(C(C)=O)n1: [CH2-]C(=O)c1ccnc(C(C)=O)n1, 2.559
[CH2]C(=O)c1nccc(C(C)=O)n1: [CH2-]C(=O)c1nccc(C(C)=O)n1, 2.237
CCC(C)C[CH]C=O: CCC(C)C[CH-]C=O, 1.810
CC[CH]C(=O)C(C)C: CC[CH-]C(=O)C(C)C, 1.771
CCCC(=O)[C](C)C: CCCC(=O)[C-](C)C, 1.482
CN(C)c1cc([S])ccc1C(F)(F)F: CN(C)c1cc([S-])ccc1C(F)(F)F, 2.842